**Enthalpies of isomers (calculated, gas phase, 298.15 K, ±1 kJ/mol)**

C12H12N4OS

isomer	relative enthalpy (kJ/mol)
NCn1ncc(/N=C/c2ccc(C=O)cc2)c1S	0.0
NCn1ncc(/N=C\c2ccc(C=O)cc2)c1S	25.5

C14H24BrN5O3S

isomer	relative enthalpy (kJ/mol)
NS(=O)(=O)c1[nH]ncc1C[C@]1(Br)CCN[C@]2(NO)CCCC[C@H]2C1	0.0
NS(=O)(=O)c1[nH]ncc1C[C@]1(Br)CCN[C@@]2(NO)CCCC[C@@H]2C1	2.4
NS(=O)(=O)c1[nH]ncc1C[C@]1(Br)CCN[C@]2(NO)CCCC[C@@H]2C1	4.0
NS(=O)(=O)c1[nH]ncc1C[C@]1(Br)CCN[C@@]2(NO)CCCC[C@H]2C1	6.2

C10H13ClO

isomer	relative enthalpy (kJ/mol)
C=C/C=C(\CCl)C(=O)C1CCC1	0.0
C=C/C=C(/CCl)C(=O)C1CCC1	10.0

C3H6F3NSi

isomer	relative enthalpy (kJ/mol)
FC(F)(F)[C@H]1N[C@@H]1[SiH3]	0.0
FC(F)(F)[C@H]1N[C@H]1[SiH3]	7.7

C13H21NO3S2

isomer	relative enthalpy (kJ/mol)
O=C(O[C@H]1CSCO1)[C@H]1CCC[C@@H]2CNCC[C@H]2S1	0.0
O=C(O[C@H]1CSCO1)[C@@H]1CCC[C@H]2CNCC[C@H]2S1	0.5
O=C(O[C@H]1CSCO1)[C@H]1CCC[C@H]2CNCC[C@@H]2S1	6.0
O=C(O[C@H]1CSCO1)[C@H]1CCC[C@@H]2CNCC[C@@H]2S1	12.1

C7H8F2O3

isomer	relative enthalpy (kJ/mol)
CC(=O)C(=O)/C=C/[C@H](O)C(F)F	0.0
CC(=O)C(=O)/C=C\[C@H](O)C(F)F	4.7